Conformers, calculated (isolated molecules, atoms numbered as in the SMILES, hydrogens last, from a machine-learned potential, ±0.1 kcal/mol):

C#CN1CC[C@@H]2[C@@H](NO)CCC[C@@H]21:

| conformer | shape | relative energy (kcal/mol) |
| --- | --- | --- |
| 1 | C6-C7-N8-O9 -165°; C7-N8-O9-H22 -126°; C5 on C6 axial; N8 on C7 axial; N3 on C13 equatorial | 0.00 |
| 2 | C6-C7-N8-O9 -165°; C7-N8-O9-H22 -127°; C5 on C6 axial; N8 on C7 axial; N3 on C13 equatorial | 0.60 |
| 3 | C6-C7-N8-O9 -56°; C7-N8-O9-H22 -124°; C5 on C6 axial; N8 on C7 axial; N3 on C13 equatorial | 1.21 |
| 4 | C6-C7-N8-O9 -56°; C7-N8-O9-H22 -123°; C5 on C6 axial; N8 on C7 axial; N3 on C13 equatorial | 1.59 |
| 5 | C6-C7-N8-O9 -165°; C7-N8-O9-H22 -125° | 1.92 |

C#CN1CC[C@@H]2[C@@H](NO)CCC[C@H]21:

| conformer | shape | relative energy (kcal/mol) |
| --- | --- | --- |
| 1 | C6-C7-N8-O9 -168°; C7-N8-O9-H22 -124°; C5 on C6 equatorial; N8 on C7 equatorial; N3 on C13 equatorial | 0.00 |
| 2 | C6-C7-N8-O9 -80°; C7-N8-O9-H22 128°; C5 on C6 equatorial; N8 on C7 equatorial; N3 on C13 equatorial | 0.13 |
| 3 | C6-C7-N8-O9 69°; C7-N8-O9-H22 -126°; C5 on C6 equatorial; N8 on C7 equatorial; N3 on C13 equatorial | 0.47 |
| 4 | C6-C7-N8-O9 -60°; C7-N8-O9-H22 -126°; C5 on C6 equatorial; N8 on C7 equatorial; N3 on C13 equatorial | 0.53 |
| 5 | C6-C7-N8-O9 -168°; C7-N8-O9-H22 -124°; C5 on C6 equatorial; N8 on C7 equatorial; N3 on C13 equatorial | 1.69 |

C#CN1CC[C@@H]2[C@H](NO)CCC[C@@H]21:

| conformer | shape | relative energy (kcal/mol) |
| --- | --- | --- |
| 1 | C6-C7-N8-O9 179°; C7-N8-O9-H22 -125°; C5 on C6 equatorial; N8 on C7 axial; N3 on C13 axial | 0.00 |
| 2 | C6-C7-N8-O9 71°; C7-N8-O9-H22 -127°; C5 on C6 axial; N8 on C7 equatorial; N3 on C13 equatorial | 1.38 |
| 3 | C6-C7-N8-O9 176°; C7-N8-O9-H22 -124°; C5 on C6 axial; N8 on C7 equatorial; N3 on C13 equatorial | 1.92 |
| 4 | C6-C7-N8-O9 -64°; C7-N8-O9-H22 -123°; C5 on C6 axial; N8 on C7 equatorial; N3 on C13 equatorial | 2.79 |

C#CN1CC[C@H]2[C@@H](NO)CCC[C@@H]21:

| conformer | shape | relative energy (kcal/mol) |
| --- | --- | --- |
| 1 | C6-C7-N8-O9 -167°; C7-N8-O9-H22 -126°; C5 on C6 equatorial; N8 on C7 axial; N3 on C13 equatorial | 0.00 |
| 2 | C6-C7-N8-O9 77°; C7-N8-O9-H22 -131°; C5 on C6 equatorial; N8 on C7 axial; N3 on C13 equatorial | 0.66 |
| 3 | C6-C7-N8-O9 -67°; C7-N8-O9-H22 -123°; C5 on C6 equatorial; N8 on C7 axial; N3 on C13 equatorial | 1.16 |
| 4 | C6-C7-N8-O9 77°; C7-N8-O9-H22 -131°; C5 on C6 equatorial; N8 on C7 axial; N3 on C13 equatorial | 2.49 |
| 5 | C6-C7-N8-O9 -86°; C7-N8-O9-H22 128° | 2.77 |